Tautomeric equilibria (computed, isolated molecules, 298.15 K, ±2 kJ/mol)

{"tautomer_a": "CC(C)(C)C=CC(=O)COC(F)(F)F", "tautomer_b": "CC(C)(C)C=CC(O)=COC(F)(F)F", "delta_h_a_to_b_kj_per_mol": 29, "delta_g_a_to_b_kj_per_mol": 30, "b_at_equilibrium": "<1"}
{"tautomer_a": "CC(C)(C)C=CC(=O)C[N+](=O)[O-]", "tautomer_b": "CC(C)(C)C=CC(=O)C=[N+]([O-])O", "delta_h_a_to_b_kj_per_mol": 8, "delta_g_a_to_b_kj_per_mol": 14, "b_at_equilibrium": "<1"}
{"tautomer_a": "CC(C)(C)C=CC(=O)C[N+](=O)[O-]", "tautomer_b": "CC(C)(C)C=CC(O)=C[N+](=O)[O-]", "delta_h_a_to_b_kj_per_mol": -9, "delta_g_a_to_b_kj_per_mol": -4, "b_at_equilibrium": 83}
{"tautomer_a": "CC(C)(C)C=CC(=O)C[N+](=O)[O-]", "tautomer_b": "CC(C)(C)C=CC(O)=C=[N+]([O-])O", "delta_h_a_to_b_kj_per_mol": 186, "delta_g_a_to_b_kj_per_mol": 185, "b_at_equilibrium": "<1"}
{"tautomer_a": "CC(C)(C)CC(=O)C=CC1CO1", "tautomer_b": "CC(C)(C)C=C(O)C=CC1CO1", "delta_h_a_to_b_kj_per_mol": 42, "delta_g_a_to_b_kj_per_mol": 42, "b_at_equilibrium": "<1"}
{"tautomer_a": "CC(C)(C)CC(=O)C=CCN", "tautomer_b": "CC(C)(C)C=C(O)C=CCN", "delta_h_a_to_b_kj_per_mol": 45, "delta_g_a_to_b_kj_per_mol": 45, "b_at_equilibrium": "<1"}